## Computed conformers (gas phase, atoms numbered as in the SMILES, hydrogens last, from a machine-learned potential, ±0.1 kcal/mol)

### CC(=O)Nc1nc(/N=C(\O)c2ccc(S)cn2)ncc1C(F)F

conformer	shape	energy above the lowest (kcal/mol)
1	C1-C2-N4-C5 173°; C2-N4-C5-N6 -140°; N6-C7-N8-C9 -180°; N8-C9-O10-H28 0°; N8-C9-C11-C12 5°; hydrogen bond O10-H···N18 1.67 Å	0.00
2	C1-C2-N4-C5 -9°; C2-N4-C5-N6 -9°; N6-C7-N8-C9 -179°; N8-C9-O10-H28 0°; N8-C9-C11-C12 0°; hydrogen bond O10-H···N18 1.66 Å	0.55
3	C1-C2-N4-C5 -9°; C2-N4-C5-N6 -9°; N6-C7-N8-C9 -179°; N8-C9-O10-H28 0°; N8-C9-C11-C12 2°; hydrogen bond O10-H···N18 1.66 Å	0.95
4	C1-C2-N4-C5 178°; C2-N4-C5-N6 -140°; N6-C7-N8-C9 -96°; N8-C9-O10-H28 -180°; N8-C9-C11-C12 0°; hydrogen bond O10-H···N17 1.97 Å	1.93
5	C1-C2-N4-C5 173°; C2-N4-C5-N6 -139°; N6-C7-N8-C9 -78°; N8-C9-O10-H28 -180°; N8-C9-C11-C12 1°; hydrogen bond O10-H···N17 1.97 Å	2.09

### COC([SiH3])(CC(F)F)OC

conformer	shape	energy above the lowest (kcal/mol)
1	C1-O2-C3-Si4 52°; O2-C3-C5-C6 -62°; C3-C5-C6-F7 -68°; O2-C3-O9-C10 -61°	0.00
2	C1-O2-C3-Si4 54°; O2-C3-C5-C6 171°; C3-C5-C6-F7 -80°; O2-C3-O9-C10 -53°	2.09
3	C1-O2-C3-Si4 -55°; O2-C3-C5-C6 -21°; C3-C5-C6-F7 -70°; O2-C3-O9-C10 60°	2.75
4	C1-O2-C3-Si4 52°; O2-C3-C5-C6 -49°; C3-C5-C6-F7 -158°; O2-C3-O9-C10 -62°	3.49
5	C1-O2-C3-Si4 62°; O2-C3-C5-C6 -169°; C3-C5-C6-F7 176°; O2-C3-O9-C10 55°	4.32

### CC(=O)NCC(=O)OC(=O)CCCO

conformer	shape	energy above the lowest (kcal/mol)
1	C1-C2-N4-C5 170°; C2-N4-C5-C6 -68°; N4-C5-C6-O7 -14°; C5-C6-O8-C9 -176°; C6-O8-C9-O10 -54°; hydrogen bond O14-H···O3 1.93 Å	0.00
2	C1-C2-N4-C5 177°; C2-N4-C5-C6 -91°; N4-C5-C6-O7 -159°; C5-C6-O8-C9 -76°; C6-O8-C9-O10 -10°; hydrogen bond O14-H···O3 2.01 Å	1.14
3	C1-C2-N4-C5 173°; C2-N4-C5-C6 -58°; N4-C5-C6-O7 -28°; C5-C6-O8-C9 -171°; C6-O8-C9-O10 -120°; hydrogen bond O14-H···O7 1.94 Å	1.86
4	C1-C2-N4-C5 178°; C2-N4-C5-C6 -169°; N4-C5-C6-O7 -2°; C5-C6-O8-C9 152°; C6-O8-C9-O10 -31°	3.05
5	C1-C2-N4-C5 -175°; C2-N4-C5-C6 69°; N4-C5-C6-O7 31°; C5-C6-O8-C9 -28°; C6-O8-C9-O10 -15°	3.51

### CC(C)(C(=O)O)c1ccns1

conformer	shape	energy above the lowest (kcal/mol)
1	C1-C2-C4-O5 13°; C2-C4-O6-H18 -178°; C1-C2-C7-C8 -57°	0.00
2	C1-C2-C4-O5 -112°; C2-C4-O6-H18 -179°; C1-C2-C7-C8 28°	1.50
3	C1-C2-C4-O5 94°; C2-C4-O6-H18 -9°; C1-C2-C7-C8 -173°	3.58
4	C1-C2-C4-O5 -28°; C2-C4-O6-H18 -10°; C1-C2-C7-C8 -69°	3.60

### CP(C)/C=C/C=C\C=C/B(O)O

conformer	shape	energy above the lowest (kcal/mol)
1	C1-P2-C4-C5 130°; C4-C5-C6-C7 -179°; C6-C7-C8-C9 180°; C8-C9-B10-O11 2°; C9-B10-O11-H25 -180°	0.00
2	C1-P2-C4-C5 -122°; C4-C5-C6-C7 -179°; C6-C7-C8-C9 175°; C8-C9-B10-O11 -42°; C9-B10-O11-H25 -4°	2.64
3	C1-P2-C4-C5 -130°; C4-C5-C6-C7 180°; C6-C7-C8-C9 -179°; C8-C9-B10-O11 0°; C9-B10-O11-H25 -180°	2.73
4	C1-P2-C4-C5 -127°; C4-C5-C6-C7 -40°; C6-C7-C8-C9 171°; C8-C9-B10-O11 0°; C9-B10-O11-H25 -180°	5.71

### CP(C)/C=C/C=C\C=C\B(O)O

conformer	shape	energy above the lowest (kcal/mol)
1	C1-P2-C4-C5 19°; C4-C5-C6-C7 178°; C6-C7-C8-C9 -180°; C8-C9-B10-O11 -179°; C9-B10-O11-H25 0°	0.00
2	C1-P2-C4-C5 131°; C4-C5-C6-C7 180°; C6-C7-C8-C9 -180°; C8-C9-B10-O11 0°; C9-B10-O11-H25 -180°	0.14
3	C1-P2-C4-C5 131°; C4-C5-C6-C7 -180°; C6-C7-C8-C9 180°; C8-C9-B10-O11 -1°; C9-B10-O11-H25 0°	0.57